**Bond dissociation enthalpy by substituent (calculated, isolated molecules, 298.15 K, ±2 kJ/mol)**

substituent      molecule                        product                                bond dissociation enthalpy (kJ/mol)
methylsulfonyl   CS(=O)(=O)CC(=O)c1cccc(Br)c1    [CH2]S(C)(=O)=O + O=[C]c1cccc(Br)c1    359.0
acetoxy          CC(=O)OCC(=O)c1cccc(Br)c1       [CH2]OC(C)=O + O=[C]c1cccc(Br)c1       343.4
isopropyl        CC(C)CC(=O)c1cccc(Br)c1         [CH2]C(C)C + O=[C]c1cccc(Br)c1         355.8
methoxy          COCC(=O)c1cccc(Br)c1            [CH2]OC + O=[C]c1cccc(Br)c1            329.8
ethyl            CCCC(=O)c1cccc(Br)c1            [CH2]CC + O=[C]c1cccc(Br)c1            355.1
methoxycarbonyl  COC(=O)CC(=O)c1cccc(Br)c1       [CH2]C(=O)OC + O=[C]c1cccc(Br)c1       330.9
acetyl           CC(=O)CC(=O)c1cccc(Br)c1        [CH2]C(C)=O + O=[C]c1cccc(Br)c1        327.7
bromo            O=C(CBr)c1cccc(Br)c1            O=[C]c1cccc(Br)c1 + [CH2]Br            341.0
acetamido        CC(=O)NCC(=O)c1cccc(Br)c1       [CH2]NC(C)=O + O=[C]c1cccc(Br)c1       333.2
amino            NCC(=O)c1cccc(Br)c1             [CH2]N + O=[C]c1cccc(Br)c1             325.5
cyclopropyl      O=C(CC1CC1)c1cccc(Br)c1         O=[C]c1cccc(Br)c1 + [CH2]C1CC1         341.1
vinyl            C=CCC(=O)c1cccc(Br)c1           [CH2]C=C + O=[C]c1cccc(Br)c1           290.5
H                CC(=O)c1cccc(Br)c1              [CH3] + O=[C]c1cccc(Br)c1              357.5
carbamoyl        NC(=O)CC(=O)c1cccc(Br)c1        [CH2]C(N)=O + O=[C]c1cccc(Br)c1        342.5
nitro            O=C(C[N+](=O)[O-])c1cccc(Br)c1  O=[C]c1cccc(Br)c1 + [CH2][N+](=O)[O-]  333.8
mercapto         O=C(CS)c1cccc(Br)c1             O=[C]c1cccc(Br)c1 + [CH2]S             322.7
benzyl           O=C(CCc1ccccc1)c1cccc(Br)c1     O=[C]c1cccc(Br)c1 + [CH2]Cc1ccccc1     359.6
cyano            N#CCC(=O)c1cccc(Br)c1           [CH2]C#N + O=[C]c1cccc(Br)c1           311.4
chloro           O=C(CCl)c1cccc(Br)c1            O=[C]c1cccc(Br)c1 + [CH2]Cl            333.0
hydroxymethyl    O=C(CCO)c1cccc(Br)c1            O=[C]c1cccc(Br)c1 + [CH2]CO            364.4

substituent      molecule              product                        bond dissociation enthalpy (kJ/mol)
cyclobutyl       OCC(CCl)C1CCC1        OCC([CH]Cl)C1CCC1 + [H]        412.7
methyl           CC(CO)CCl             CC([CH]Cl)CO + [H]             412.8
amino            NC(CO)CCl             NC([CH]Cl)CO + [H]             411.7
H                OCCCCl                OCC[CH]Cl + [H]                411.2
4-methoxyphenyl  COc1ccc(C(CO)CCl)cc1  COc1ccc(C([CH]Cl)CO)cc1 + [H]  408.2
bromo            OCC(Br)CCl            OCC(Br)[CH]Cl + [H]            401.7

substituent    molecule                   product                             bond dissociation enthalpy (kJ/mol)
methoxy        COCCCCCc1ccccc1            CO[CH]CCCCc1ccccc1 + [H]            398.4
acetamido      CC(=O)NCCCCCc1ccccc1       CC(=O)N[CH]CCCCc1ccccc1 + [H]       393.9
ethynyl        C#CCCCCCc1ccccc1           C#C[CH]CCCCc1ccccc1 + [H]           374.2
benzyl         c1ccc(CCCCCCc2ccccc2)cc1   [CH](CCCCc1ccccc1)Cc1ccccc1 + [H]   413.1
ethyl          CCCCCCCc1ccccc1            CC[CH]CCCCc1ccccc1 + [H]            412.9
tert-butyl     CC(C)(C)CCCCCc1ccccc1      CC(C)(C)[CH]CCCCc1ccccc1 + [H]      415.5
amino          NCCCCCc1ccccc1             N[CH]CCCCc1ccccc1 + [H]             385.3
hydroxy        OCCCCCc1ccccc1             O[CH]CCCCc1ccccc1 + [H]             397.2
bromo          BrCCCCCc1ccccc1            Br[CH]CCCCc1ccccc1 + [H]            413.1
vinyl          C=CCCCCCc1ccccc1           C=C[CH]CCCCc1ccccc1 + [H]           355.7
chloro         ClCCCCCc1ccccc1            Cl[CH]CCCCc1ccccc1 + [H]            407.4
aminomethyl    NCCCCCCc1ccccc1            NC[CH]CCCCc1ccccc1 + [H]            414.4
methyl         CCCCCCc1ccccc1             C[CH]CCCCc1ccccc1 + [H]             412.9
fluoro         FCCCCCc1ccccc1             F[CH]CCCCc1ccccc1 + [H]             416.7
acetoxy        CC(=O)OCCCCCc1ccccc1       CC(=O)O[CH]CCCCc1ccccc1 + [H]       415.9
mercapto       SCCCCCc1ccccc1             S[CH]CCCCc1ccccc1 + [H]             389.7
hydroxymethyl  OCCCCCCc1ccccc1            OC[CH]CCCCc1ccccc1 + [H]            411.2
nitro          O=[N+]([O-])CCCCCc1ccccc1  O=[N+]([O-])[CH]CCCCc1ccccc1 + [H]  405.5
phenyl         c1ccc(CCCCCc2ccccc2)cc1    [CH](CCCCc1ccccc1)c1ccccc1 + [H]    368.2
isopropyl      CC(C)CCCCCc1ccccc1         CC(C)[CH]CCCCc1ccccc1 + [H]         414.8